Geometry and vibrations (computed, isolated molecules, Å, at the energy minimum)

FC(F)c1cc(C2CC2)on1, C7H7F2NO

18
FC(F)c1cc(C2CC2)on1
C 1.20 2.84 -1.46
H 0.84 -2.37 1.32
F 0.15 3.68 -1.62
H -2.21 -2.22 1.91
H 2.01 3.37 -0.95
H -0.42 -3.56 0.73
C -1.25 -1.76 1.74
C 0.77 1.63 -0.70
N 1.33 1.39 0.45
C -0.20 0.65 -1.05
H -0.93 -1.05 2.48
H -1.61 -1.71 -0.46
C -0.17 -0.20 -0.00
C -0.90 -1.43 0.30
F 1.62 2.48 -2.70
C -0.19 -2.55 1.04
O 0.74 0.22 0.91
H -0.80 0.60 -1.94

Vibrational wavenumbers, cm⁻¹: 36, 51, 108, 128, 184, 197, 366, 382, 428, 481, 581, 650, 696, 732, 795, 801, 805, 836, 907, 921, 961, 1009, 1012, 1062, 1073, 1092, 1103, 1127, 1134, 1166, 1212, 1226, 1324, 1364, 1380, 1393, 1473, 1494, 1514, 1556, 1656, 3131, 3156, 3159, 3201, 3246, 3259, 3290
Zero-point energy: 352 kJ/mol
Entropy at 298.15 K (vibrations below 60 cm^-1 counted as 60): 410.6 J/(mol K)
Rotational constants (GHz): 3.443, 0.523, 0.514

OC(O)(CCCl)c1ccncc1, C8H10ClNO2

22
OC(O)(CCCl)c1ccncc1
H 0.23 3.72 0.62
H -1.23 0.18 -2.08
H 1.12 1.54 0.15
H 0.22 -3.73 1.64
H -0.50 3.15 -0.89
O -1.95 0.23 0.24
H -2.39 1.08 0.35
C 1.92 -2.27 -0.70
H 1.55 -0.37 -1.62
H 2.80 -2.49 -1.29
C -0.67 0.46 -0.26
N 1.58 -3.21 0.19
H -1.15 -1.67 1.44
Cl -2.05 3.31 0.85
O -0.72 0.85 -1.61
C 0.07 1.58 0.47
C 0.10 -0.85 -0.10
C 0.49 -2.97 0.93
C 1.23 -1.09 -0.88
H 0.04 1.38 1.54
C -0.27 -1.81 0.82
C -0.42 2.98 0.17

Vibrational wavenumbers, cm⁻¹: 38, 44, 91, 139, 211, 249, 254, 320, 355, 379, 387, 398, 458, 494, 552, 582, 648, 676, 678, 743, 763, 838, 897, 901, 928, 968, 989, 1008, 1008, 1061, 1090, 1095, 1109, 1122, 1209, 1233, 1245, 1254, 1276, 1341, 1350, 1355, 1382, 1438, 1449, 1466, 1486, 1530, 1610, 1647, 3054, 3107, 3116, 3173, 3175, 3178, 3202, 3226, 3761, 3816
Zero-point energy: 458 kJ/mol
Entropy at 298.15 K (vibrations below 60 cm^-1 counted as 60): 438.5 J/(mol K)
Rotational constants (GHz): 2.180, 0.406, 0.383

CC(=O)O[C@H]1C[C@H](S(C)(=O)=O)CO1, C7H12O5S

25
CC(=O)O[C@H]1C[C@H](S(C)(=O)=O)CO1
H -0.33 1.99 0.31
H 4.27 0.75 2.63
O -3.30 0.88 -1.86
S -2.64 -0.29 -1.34
C 3.18 0.81 2.60
C -1.56 -0.89 -2.60
H -1.03 -1.77 -2.24
H -0.97 -1.84 0.14
O -3.41 -1.39 -0.85
H -0.82 -0.94 1.64
H -2.28 0.67 0.69
H -0.87 -0.11 -2.91
H -2.22 -1.17 -3.42
H 2.76 0.35 3.49
H 2.86 1.85 2.58
C -0.54 1.28 -0.49
C -0.71 -0.87 0.57
O 1.32 0.07 1.37
C 0.72 -0.47 0.20
C 2.68 0.11 1.37
O 3.36 -0.36 0.50
O 0.62 0.51 -0.79
C -1.57 0.26 -0.02
H -0.84 1.83 -1.38
H 1.35 -1.26 -0.19

Vibrational wavenumbers, cm⁻¹: 28, 47, 60, 75, 93, 155, 164, 195, 214, 234, 273, 328, 364, 410, 431, 460, 512, 533, 606, 650, 664, 738, 782, 796, 854, 928, 950, 956, 971, 983, 994, 1020, 1038, 1071, 1074, 1112, 1145, 1162, 1207, 1240, 1244, 1264, 1306, 1332, 1351, 1359, 1372, 1383, 1406, 1420, 1454, 1461, 1480, 1488, 1501, 1529, 1820, 3054, 3066, 3067, 3094, 3102, 3140, 3141, 3147, 3156, 3170, 3184, 3184
Zero-point energy: 522 kJ/mol
Entropy at 298.15 K (vibrations below 60 cm^-1 counted as 60): 489.2 J/(mol K)
Rotational constants (GHz): 2.063, 0.336, 0.334

CC(=O)O[C@H]1C[C@@H](S(C)(=O)=O)CO1, C7H12O5S

25
CC(=O)O[C@H]1C[C@@H](S(C)(=O)=O)CO1
C -1.96 -1.38 0.58
H 0.50 3.03 0.90
H 0.66 -1.14 0.60
C -2.96 -1.55 -0.52
H -0.65 2.16 -0.14
H 2.14 1.36 0.59
O 1.45 1.96 -2.05
H -3.23 -2.59 -0.61
H 3.47 0.17 -1.31
O -1.68 -0.08 0.78
O -0.57 1.57 1.84
C 1.14 1.00 0.34
C -0.63 0.20 1.72
S 1.17 0.70 -1.42
H -2.51 -1.19 -1.45
O 0.00 -0.04 -1.79
H 1.42 -0.37 2.00
H 2.42 -1.28 -1.09
C 2.57 -0.35 -1.64
O -1.45 -2.27 1.21
H -3.84 -0.94 -0.32
C 0.07 2.06 0.67
C 0.73 -0.22 1.17
H 2.62 -0.55 -2.71
H -0.89 -0.24 2.68

Vibrational wavenumbers, cm⁻¹: 40, 50, 77, 108, 122, 148, 181, 192, 216, 237, 277, 323, 353, 389, 422, 498, 506, 526, 606, 612, 645, 750, 783, 799, 871, 950, 959, 968, 977, 994, 997, 1014, 1046, 1066, 1076, 1087, 1170, 1179, 1206, 1249, 1271, 1288, 1301, 1331, 1348, 1354, 1372, 1381, 1409, 1418, 1463, 1463, 1482, 1487, 1488, 1520, 1790, 3062, 3064, 3068, 3091, 3102, 3142, 3145, 3156, 3161, 3167, 3176, 3181
Zero-point energy: 523 kJ/mol
Entropy at 298.15 K (vibrations below 60 cm^-1 counted as 60): 480.9 J/(mol K)
Rotational constants (GHz): 1.108, 0.561, 0.472